Distorted molecules, calculated positions (Å) and forces (kcal/mol/Å, ±0.2). Atoms in the order of the SMILES, hydrogens last

Cc1ccc(/C=C/[C@H]2C[C@@H]2CO)cc1

Energy above the relaxed shape: 59.1 kcal/mol

| atom | x (Å) | y (Å) | z (Å) | Fx (kcal/mol/Å) | Fy (kcal/mol/Å) | Fz (kcal/mol/Å) |
| --- | --- | --- | --- | --- | --- | --- |
| C1 | 4.067 | 3.495 | -0.397 | 69.6 | 103.9 | -77.9 |
| C2 | 3.056 | 2.581 | -0.288 | -96.1 | -121.6 | -34.7 |
| C3 | 2.427 | 2.323 | 0.942 | -5.8 | -19.4 | -75.9 |
| C4 | 1.413 | 1.432 | 1.013 | -55.5 | -64.9 | 16.3 |
| C5 | 0.947 | 0.617 | -0.135 | 28.2 | 72.2 | 84.6 |
| C6 | -0.164 | -0.252 | 0.035 | 19.0 | -77.3 | -145.5 |
| C7 | -0.971 | -0.603 | 0.968 | -32.0 | 41.5 | 102.1 |
| C8 | -2.126 | -1.498 | 0.980 | -15.1 | -45.8 | 16.8 |
| C9 | -3.462 | -0.981 | 0.530 | -34.5 | -189.4 | 84.2 |
| C10 | -2.774 | -2.104 | -0.283 | 24.3 | 83.8 | 24.7 |
| C11 | -3.167 | -3.492 | -0.260 | 23.3 | -28.6 | 16.8 |
| O12 | -2.002 | -4.348 | -0.508 | -24.9 | 14.9 | 17.7 |
| C13 | 1.585 | 0.864 | -1.327 | 3.2 | 1.8 | 20.5 |
| C14 | 2.632 | 1.753 | -1.437 | -4.7 | 41.5 | 80.4 |
| H15 | 3.710 | 4.499 | -0.858 | 8.8 | -28.3 | 26.5 |
| H16 | 4.598 | 3.653 | 0.488 | 14.5 | 13.9 | 33.4 |
| H17 | 4.820 | 3.227 | -1.153 | -2.8 | -5.9 | 4.9 |
| H18 | 2.712 | 2.826 | 1.770 | 22.0 | 37.2 | 58.7 |
| H19 | 0.945 | 1.232 | 2.055 | 16.2 | 7.9 | -45.5 |
| H20 | -0.301 | -0.951 | -0.953 | 6.7 | 38.5 | 45.6 |
| H21 | -0.898 | 0.048 | 1.900 | -3.8 | -24.0 | -18.2 |
| H22 | -2.181 | -2.224 | 1.877 | 3.1 | 31.9 | -31.3 |
| H23 | -3.587 | -0.103 | 0.182 | -11.2 | 135.1 | -59.6 |
| H24 | -4.382 | -1.383 | 1.130 | 41.4 | 22.4 | -23.0 |
| H25 | -2.334 | -1.660 | -1.157 | 1.6 | -11.5 | -12.5 |
| H26 | -3.833 | -3.712 | -1.024 | -25.7 | -11.5 | -37.2 |
| H27 | -3.731 | -3.703 | 0.663 | 13.8 | -5.9 | 2.0 |
| H28 | -1.348 | -4.062 | 0.142 | -0.3 | -2.8 | -3.8 |
| H29 | 1.236 | 0.332 | -2.151 | -7.4 | -17.9 | -34.8 |
| H30 | 3.009 | 1.929 | -2.385 | 24.3 | 8.7 | -35.5 |

C[C@H]1N[C@@H]1c1ccc(N)cc1

Energy above the relaxed shape: 201.6 kcal/mol

| atom | x (Å) | y (Å) | z (Å) | Fx (kcal/mol/Å) | Fy (kcal/mol/Å) | Fz (kcal/mol/Å) |
| --- | --- | --- | --- | --- | --- | --- |
| C1 | 0.334 | 3.698 | -0.777 | 7.4 | -87.9 | -80.9 |
| C2 | 0.789 | 2.126 | -0.836 | -65.8 | 26.9 | 50.1 |
| N3 | 2.042 | 1.541 | -0.315 | -45.1 | 111.4 | 82.2 |
| C4 | 0.482 | 1.447 | 0.471 | 68.3 | -144.1 | -185.6 |
| C5 | 0.007 | -0.105 | 0.327 | 19.7 | 176.5 | 84.0 |
| C6 | -0.963 | -0.340 | 1.253 | 190.7 | -487.8 | -325.5 |
| C7 | -1.379 | -1.818 | 1.122 | 12.8 | 75.3 | 22.2 |
| C8 | -0.697 | -2.742 | 0.209 | -106.4 | 64.0 | 119.4 |
| N9 | -1.281 | -4.051 | 0.345 | 389.6 | 13.5 | -126.5 |
| C10 | 0.396 | -2.185 | -0.464 | -70.3 | -271.5 | -31.0 |
| C11 | 0.739 | -0.990 | -0.325 | 150.9 | 124.1 | -118.3 |
| H12 | -0.727 | 3.845 | -1.113 | 25.4 | -7.1 | 15.0 |
| H13 | 0.584 | 3.996 | 0.156 | 6.7 | 31.2 | 66.7 |
| H14 | 1.008 | 4.097 | -1.490 | 8.3 | 29.5 | -15.8 |
| H15 | 0.385 | 1.590 | -1.636 | -9.0 | -12.4 | -34.7 |
| H16 | 2.248 | 2.491 | 0.248 | 22.4 | -60.1 | -25.1 |
| H17 | 0.105 | 1.873 | 1.262 | -21.6 | 64.9 | 99.4 |
| H18 | -1.313 | 0.242 | 1.701 | -220.3 | 346.7 | 280.4 |
| H19 | -2.199 | -2.005 | 1.860 | 16.5 | -21.0 | -24.6 |
| H20 | -2.105 | -4.124 | 0.463 | -314.6 | -12.7 | 42.5 |
| H21 | -0.948 | -4.554 | -0.528 | -23.4 | 3.0 | 40.0 |
| H22 | 0.762 | -3.073 | -1.064 | 21.9 | 42.2 | 0.9 |
| H23 | 1.697 | -0.697 | -1.127 | -64.1 | -4.4 | 65.4 |

C=C(/C=C\NC(C)=O)CC#N

Energy above the relaxed shape: 5.8 kcal/mol

| atom | x (Å) | y (Å) | z (Å) | Fx (kcal/mol/Å) | Fy (kcal/mol/Å) | Fz (kcal/mol/Å) |
| --- | --- | --- | --- | --- | --- | --- |
| C1 | 0.795 | 1.386 | -1.095 | -40.6 | -39.2 | -12.3 |
| C2 | -0.369 | 0.744 | -1.417 | 16.1 | 28.8 | -6.4 |
| C3 | -0.586 | -0.690 | -1.295 | -16.2 | -3.9 | -36.4 |
| C4 | -0.241 | -1.454 | -0.267 | -2.7 | -30.0 | 10.4 |
| N5 | 0.377 | -1.030 | 0.886 | 5.7 | -10.9 | 6.5 |
| C6 | 0.662 | -1.875 | 1.944 | -16.8 | 9.0 | -0.1 |
| C7 | 1.295 | -1.187 | 3.120 | 0.5 | 24.7 | -2.1 |
| O8 | 0.374 | -3.054 | 1.947 | 5.3 | 4.9 | -3.3 |
| C9 | -1.592 | 1.488 | -2.026 | 19.9 | -23.5 | 45.1 |
| C10 | -1.342 | 2.884 | -2.163 | 7.1 | 78.6 | -15.1 |
| N11 | -1.145 | 4.037 | -2.306 | -7.3 | -52.4 | 8.3 |
| H12 | 0.901 | 2.428 | -1.228 | 4.1 | 20.5 | -0.9 |
| H13 | 1.633 | 0.775 | -0.822 | 7.8 | 1.0 | 5.7 |
| H14 | -1.125 | -1.169 | -2.153 | 12.0 | 8.5 | 23.5 |
| H15 | -0.470 | -2.523 | -0.231 | 1.7 | 9.5 | -3.0 |
| H16 | 0.626 | -0.072 | 0.972 | 2.5 | 12.7 | 1.5 |
| H17 | 0.824 | -1.513 | 4.026 | -5.4 | -7.0 | 8.8 |
| H18 | 1.297 | -0.074 | 3.126 | -5.9 | -17.3 | -8.4 |
| H19 | 2.320 | -1.479 | 3.148 | 18.6 | -8.0 | 3.4 |
| H20 | -1.851 | 1.052 | -2.962 | -5.3 | -8.0 | -16.8 |
| H21 | -2.414 | 1.330 | -1.314 | -0.9 | 2.1 | -8.2 |

F/C=C\C=N\[C@H]1CO1

Energy above the relaxed shape: 4.5 kcal/mol

| atom | x (Å) | y (Å) | z (Å) | Fx (kcal/mol/Å) | Fy (kcal/mol/Å) | Fz (kcal/mol/Å) |
| --- | --- | --- | --- | --- | --- | --- |
| F1 | -2.735 | 0.779 | -1.505 | 1.6 | 1.0 | -21.7 |
| C2 | -2.831 | 0.764 | -0.193 | -11.6 | -2.8 | 10.8 |
| C3 | -1.788 | 0.557 | 0.588 | 13.2 | 2.9 | 8.1 |
| C4 | -0.458 | 0.375 | 0.059 | 40.6 | -3.5 | 50.8 |
| N5 | 0.537 | 0.223 | 0.909 | -27.6 | -4.7 | -38.7 |
| C6 | 1.818 | -0.007 | 0.324 | 10.0 | -2.3 | -17.4 |
| C7 | 2.208 | -1.316 | -0.254 | -12.0 | 54.4 | -8.0 |
| O8 | 1.977 | -0.123 | -1.140 | 2.0 | -20.3 | 44.4 |
| H9 | -3.832 | 0.890 | 0.156 | -10.0 | 3.1 | 2.3 |
| H10 | -1.917 | 0.574 | 1.662 | -0.4 | -1.7 | -3.4 |
| H11 | -0.264 | 0.395 | -0.990 | -0.8 | -1.6 | -16.6 |
| H12 | 2.587 | 0.597 | 0.815 | -4.0 | -5.2 | -7.8 |
| H13 | 3.228 | -1.629 | -0.201 | 8.4 | -4.7 | -0.7 |
| H14 | 1.435 | -2.038 | -0.338 | -9.3 | -14.4 | -2.1 |